**Computed bond lengths and angles (isolated molecules, atoms numbered as in the SMILES, hydrogens last)**

**C#Cc1ccc(NC(C)=O)c2sc(S(N)(=O)=O)nc12**

bond     length (Å)
C1#C2    1.207
C2-C3    1.425
C3:C4    1.389
C4:C5    1.399
C5:C6    1.390
C6-N7    1.398
N7-C8    1.379
C8-C9    1.509
C8=O10   1.212
C6:C11   1.404
C11:S12  1.732
S12:C13  1.734
C13-S14  1.777
S14-N15  1.618
S14=O16  1.420
S14=O17  1.423
C13:N18  1.289
N18:C19  1.382
C19:C3   1.407
C19:C11  1.403
C1-H20   1.062
C4-H21   1.080
C5-H22   1.076
N7-H23   1.005
C9-H24   1.084
C9-H25   1.089
C9-H26   1.090
N15-H27  1.011
N15-H28  1.010

angle       value (degrees)
C1-C2-C3    179.0
C2-C3-C4    121.8
C2-C3-C19   121.2
C4-C3-C19   116.9
C3-C4-C5    122.7
C4-C5-C6    120.7
C5-C6-N7    124.6
C5-C6-C11   117.2
N7-C6-C11   118.2
C6-N7-C8    127.9
N7-C8-C9    113.6
N7-C8-O10   123.4
C9-C8-O10   123.0
C6-C11-S12  128.0

**C#Cc1ccc(NC[C@@H]2CC[C@@H]3CCS[C@@]3(C(F)(F)F)O2)cc1**

bond     length (Å)
C1#C2    1.208
C2-C3    1.429
C3:C4    1.396
C4:C5    1.388
C5:C6    1.399
C6-N7    1.391
N7-C8    1.448
C8-C9    1.518
C9-C10   1.523
C10-C11  1.547
C11-C12  1.521
C12-C13  1.516
C13-C14  1.537
C14-S15  1.835
S15-C16  1.830
C16-C17  1.542
C17-F18  1.341
C17-F19  1.337
C17-F20  1.330
C16-O21  1.404
C6:C22   1.402
C22:C23  1.382
C23:C3   1.401
O21-C9   1.440
C16-C12  1.529
C1-H24   1.061
C4-H25   1.081
C5-H26   1.080
N7-H27   1.008
C8-H28   1.089
C8-H29   1.090
C9-H30   1.095
C10-H31  1.091
C10-H32  1.089
C11-H33  1.089
C11-H34  1.090
C12-H35  1.094
C13-H36  1.090
C13-H37  1.087
C14-H38  1.086
C14-H39  1.088
C22-H40  1.082
C23-H41  1.081

angle       value (degrees)
C1-C2-C3    179.9
C2-C3-C4    120.9
C2-C3-C23   120.8
C4-C3-C23   118.2
C3-C4-C5    121.2
C4-C5-C6    120.5
C5-C6-N7    122.5
C5-C6-C22   118.2
N7-C6-C22   119.2
C6-N7-C8    120.2
N7-C8-C9    113.5
C8-C9-C10   112.4
C8-C9-O21   104.3
C10-C9-O21  112.1

**C#Cc1ccc(NNC[C@@H](O)S)c(C(C)=O)n1**

bond     length (Å)
C1#C2    1.207
C2-C3    1.434
C3:C4    1.406
C4:C5    1.373
C5:C6    1.407
C6-N7    1.361
N7-N8    1.403
N8-C9    1.456
C9-C10   1.522
C10-O11  1.410
C10-S12  1.811
C6:C13   1.417
C13-C14  1.482
C14-C15  1.502
C14=O16  1.226
C13:N17  1.340
N17:C3   1.328
C1-H18   1.061
C4-H19   1.080
C5-H20   1.078
N7-H21   1.013
N8-H22   1.014
C9-H23   1.088
C9-H24   1.091
C10-H25  1.094
O11-H26  0.960
S12-H27  1.339
C15-H28  1.088
C15-H29  1.085
C15-H30  1.088

angle       value (degrees)
C1-C2-C3    178.1
C2-C3-C4    120.3
C2-C3-N17   118.0
C4-C3-N17   121.7
C3-C4-C5    119.7
C4-C5-C6    119.3
C5-C6-N7    121.6
C5-C6-C13   117.1
N7-C6-C13   121.3
C6-N7-N8    119.6
N7-N8-C9    111.1
N8-C9-C10   113.9
C9-C10-O11  106.5
C9-C10-S12  112.0